Geometry and vibrations, computed (gas phase, Å, at the energy minimum):

OC[C@H](F)c1ccccc1, C8H9FO

Frequencies (harmonic, cm-1): 27, 100, 119, 218, 256, 317, 363, 392, 408, 517, 533, 626, 643, 711, 767, 846, 862, 898, 932, 990, 1009, 1018, 1048, 1063, 1086, 1107, 1118, 1175, 1198, 1219, 1247, 1306, 1328, 1354, 1387, 1394, 1432, 1488, 1498, 1536, 1636, 1658, 3019, 3077, 3114, 3173, 3186, 3196, 3205, 3212, 3833
Zero-point energy: 97.0 kcal/mol
Entropy at 298.15 K (vibrations below 60 cm^-1 counted as 60): 391.2 J/(mol K)
Rotational constants (GHz): 3.145, 0.766, 0.692

19
OC[C@H](F)c1ccccc1
H -0.8320 -1.6981 1.2021
H -0.2801 0.4642 2.2099
H 1.1351 -2.8151 -2.4328
C -0.1255 0.9045 1.2242
C 1.3785 -0.7717 -1.8222
C 0.2659 -0.1370 0.2204
H -1.1746 2.1217 -0.1766
O -1.7257 2.6395 1.7624
C 1.0651 0.1928 -0.8716
H 1.4542 1.1967 -0.9631
C -0.2192 -1.4363 0.3490
H -2.1969 0.9807 0.7108
H -0.9715 3.2216 1.8805
C 0.8874 -2.0666 -1.6941
C -1.3610 1.6719 0.8041
H 2.0066 -0.5124 -2.6626
H -0.2919 -3.4043 -0.4980
C 0.0859 -2.3979 -0.6074
F 0.8997 1.8459 1.3651

C#CNC(=O)[C@](CN)(C(C)C)[C@]12CC[C@H]1[C@@H]2Oc1nccnn1, C16H21N5O2

Frequencies (harmonic, cm-1): 26, 34, 46, 56, 72, 100, 110, 117, 130, 151, 169, 188, 211, 231, 238, 250, 270, 274, 282, 298, 304, 332, 343, 359, 371, 388, 396, 423, 429, 446, 457, 530, 542, 560, 569, 593, 637, 664, 676, 705, 754, 778, 787, 816, 832, 855, 874, 880, 889, 914, 934, 943, 944, 962, 967, 976, 990, 998, 999, 1027, 1032, 1039, 1066, 1096, 1102, 1107, 1111, 1117, 1135, 1153, 1157, 1173, 1199, 1212, 1222, 1232, 1238, 1253, 1270, 1282, 1292, 1348, 1352, 1354, 1362, 1388, 1406, 1410, 1421, 1431, 1448, 1466, 1488, 1495, 1501, 1511, 1512, 1517, 1520, 1567, 1570, 1602, 1665, 1752, 2211, 3027, 3035, 3049, 3052, 3062, 3069, 3094, 3102, 3108, 3123, 3125, 3126, 3142, 3158, 3185, 3196, 3221, 3265, 3475, 3516, 3592
Zero-point energy: 226.7 kcal/mol
Entropy at 298.15 K (vibrations below 60 cm^-1 counted as 60): 639.1 J/(mol K)
Rotational constants (GHz): 0.497, 0.180, 0.174

44
C#CNC(=O)[C@](CN)(C(C)C)[C@]12CC[C@H]1[C@@H]2Oc1nccnn1
H -3.5338 0.9567 5.6111
H 0.8861 2.8062 2.6727
H 1.2079 -1.6987 1.5167
N -2.0089 0.3647 2.3910
H 2.0187 -0.8901 -0.6913
C 0.9920 -0.2482 -4.9566
C 0.5289 0.7513 0.6799
C -0.2591 -3.0460 0.7822
C 1.3046 2.5188 1.7117
N -0.5945 0.6076 -3.5535
H -2.1437 -1.4079 0.0652
C 0.8660 1.6046 -0.5137
C -1.5210 -0.5671 -0.2375
C -0.3626 -0.4807 0.7810
N -0.2867 0.0124 -4.6944
H 0.7599 -1.8214 -1.5063
C -2.5727 0.5763 3.5970
C 1.9946 0.0979 -4.0590
H 2.6631 0.7521 1.3097
C 1.3770 -1.7652 -0.6068
H 3.0370 -0.1077 -4.2633
C 1.6690 1.0049 1.6810
H -0.7153 2.7679 0.5548
N -2.3931 0.6151 -0.3008
O -0.3676 -1.0020 3.1596
H 1.5087 0.5152 2.6373
H 1.1981 -0.7394 -5.8950
O -0.0114 1.5367 -1.6194
H -0.8596 -3.2340 -0.1091
H -3.2830 0.3432 -0.6963
C -0.9019 -0.4348 2.2310
C 0.2344 2.2652 0.6651
H 0.4314 -3.8823 0.8887
H -2.4045 0.7762 1.5398
H 2.0865 3.2246 1.4316
H -1.1116 -0.8146 -1.2184
H -1.9928 1.2912 -0.9376
H 1.8954 1.7932 -0.7904
H -0.9115 -3.0437 1.6536
C 0.4091 0.9177 -2.7263
C -3.0867 0.7823 4.6659
C 0.5316 -1.7447 0.6626
H 2.0147 -2.6496 -0.6013
N 1.7070 0.6961 -2.9124

[C-]#[N+]CCC(=O)O, C4H5NO2

Frequencies (harmonic, cm-1): 59, 85, 124, 227, 269, 395, 480, 528, 637, 656, 801, 902, 982, 1080, 1089, 1173, 1229, 1297, 1328, 1382, 1446, 1475, 1506, 1817, 2195, 3075, 3094, 3117, 3147, 3770
Zero-point energy: 56.3 kcal/mol
Entropy at 298.15 K (vibrations below 60 cm^-1 counted as 60): 359.5 J/(mol K)
Rotational constants (GHz): 9.005, 1.269, 1.127

12
[C-]#[N+]CCC(=O)O
C -0.2185 -0.2337 -0.3773
H -0.6472 -2.8772 1.3381
H -1.2561 -0.1019 -0.6833
H 1.4603 0.9737 0.2424
O 0.2563 -0.8586 1.8954
C 0.4200 1.1041 -0.0446
C 0.3078 2.6633 -2.1145
H 0.2936 -0.7156 -1.2092
O -0.7036 -2.3540 0.5284
N 0.3630 1.9694 -1.1744
H -0.0949 1.5791 0.7864
C -0.1809 -1.1487 0.8129

CC(C)(C)[C@]1(Br)CCc2nncnc2[C@@H](CN)CC1, C14H23BrN4

Frequencies (harmonic, cm-1): 51, 59, 90, 101, 108, 129, 144, 174, 196, 214, 230, 234, 245, 256, 271, 286, 290, 314, 331, 348, 360, 377, 394, 415, 440, 460, 471, 479, 512, 540, 559, 588, 625, 637, 724, 745, 806, 823, 862, 866, 878, 895, 938, 948, 954, 958, 965, 968, 985, 1004, 1037, 1045, 1053, 1057, 1073, 1088, 1114, 1131, 1135, 1167, 1185, 1204, 1212, 1238, 1249, 1259, 1273, 1276, 1293, 1296, 1322, 1340, 1355, 1372, 1382, 1398, 1402, 1408, 1411, 1418, 1428, 1437, 1461, 1473, 1479, 1485, 1492, 1494, 1497, 1503, 1505, 1517, 1518, 1527, 1570, 1594, 1659, 3012, 3023, 3029, 3040, 3040, 3045, 3050, 3053, 3071, 3079, 3092, 3102, 3106, 3112, 3113, 3117, 3124, 3126, 3128, 3139, 3201, 3510, 3594
Zero-point energy: 228.7 kcal/mol
Entropy at 298.15 K (vibrations below 60 cm^-1 counted as 60): 577.3 J/(mol K)
Rotational constants (GHz): 0.527, 0.244, 0.216

42
CC(C)(C)[C@]1(Br)CCc2nncnc2[C@@H](CN)CC1
H -0.4743 1.4454 -1.6533
H 3.3950 2.4722 0.1473
H -1.0602 3.3428 3.6830
H 2.7048 2.4077 1.7693
H -2.4935 -2.8591 0.4966
H -2.1642 -4.1466 -0.6632
H 3.0798 4.6665 0.7006
N 2.2296 4.1329 0.5841
H -2.2130 1.6488 -1.5087
C 1.7238 0.3796 0.2926
C 1.3584 1.8684 0.1837
H -2.7394 -2.5873 -1.2342
H -2.4927 -0.4511 -0.3908
H -1.6668 -0.6517 -1.9217
C 0.2005 -3.5740 0.2521
C -1.5482 -0.2774 -0.9031
H 2.7702 0.3056 -0.0157
C 0.9790 -0.6543 -0.5615
C -1.0702 2.9386 2.6806
C -0.6378 -2.6352 -0.6215
H 1.5979 4.4282 1.3172
H -0.4335 -3.8768 -2.3622
C -0.4545 -1.1243 -0.2332
C 2.5074 2.7077 0.7353
H -0.7217 -2.1955 -2.7776
N -2.2671 2.7479 2.1493
C 0.0654 2.1827 0.8878
H 1.6908 0.0808 1.3409
H 1.6158 -1.5365 -0.5483
C -0.2002 -2.8500 -2.0805
N 0.1149 2.7094 2.1010
C -1.1883 1.9146 0.3038
H 0.1522 -4.5785 -0.1692
Br -0.7627 -0.9820 1.7357
H 0.8710 -2.7091 -2.2139
H 0.9665 -0.3160 -1.6026
H -0.1795 -3.6149 1.2697
C -2.1007 -3.0710 -0.4970
H 1.2503 -3.2863 0.2954
H 1.2477 2.1354 -0.8696
N -2.3197 2.2291 0.9206
C -1.3330 1.2333 -1.0189